## Calculated enthalpies of homolysis (isolated molecules, 298.15 K, from a machine-learned potential, ±0.03 eV)

### [N-]=[N+]=Cc1ccc(C(F)(F)F)cc1

| bond | radicals formed | enthalpy of homolysis (eV) |
| --- | --- | --- |
| C-F | [N-]=[N+]=Cc1ccc([C](F)F)cc1 + [F] | 5.112 |
| C-H | [N-]=[N+]=Cc1c[c]c(C(F)(F)F)cc1 + [H] | 4.948 |
| C-H | [N-]=[N+]=Cc1[c]cc(C(F)(F)F)cc1 + [H] | 4.927 |
| C-C | [N-]=[N+]=Cc1cc[c]cc1 + F[C](F)F | 4.835 |
| C-C | [CH]=[N+]=[N-] + FC(F)(F)c1cc[c]cc1 | 4.540 |
| C-H | [N-]=[N+]=[C]c1ccc(C(F)(F)F)cc1 + [H] | 4.144 |

### NCC1CCC(c2ccc(C(F)(F)F)cc2)C1

| bond | radicals formed | enthalpy of homolysis (eV) |
| --- | --- | --- |
| C-F | NCC1CCC(c2ccc([C](F)F)cc2)C1 + [F] | 5.190 |
| C-H | NCC1CCC(c2c[c]c(C(F)(F)F)cc2)C1 + [H] | 4.931 |
| C-H | NCC1CCC(c2[c]cc(C(F)(F)F)cc2)C1 + [H] | 4.894 |
| C-C | NCC1CCC(c2cc[c]cc2)C1 + F[C](F)F | 4.823 |
| C-C | NCC1C[CH]CC1 + FC(F)(F)c1cc[c]cc1 | 4.339 |
| N-H | [NH]CC1CCC(c2ccc(C(F)(F)F)cc2)C1 + [H] | 4.308 |
| C-H | NC[C]1CCC(c2ccc(C(F)(F)F)cc2)C1 + [H] | 4.183 |
| C-H | NCC1[CH]CC(c2ccc(C(F)(F)F)cc2)C1 + [H] | 4.182 |
| C-H | NCC1[CH]C(c2ccc(C(F)(F)F)cc2)CC1 + [H] | 4.176 |
| C-H | NCC1C[CH]C(c2ccc(C(F)(F)F)cc2)C1 + [H] | 4.174 |
| C-H | N[CH]C1CCC(c2ccc(C(F)(F)F)cc2)C1 + [H] | 3.984 |
| C-N | [NH2] + [CH2]C1CCC(c2ccc(C(F)(F)F)cc2)C1 | 3.707 |
| C-H | NCC1CC[C](c2ccc(C(F)(F)F)cc2)C1 + [H] | 3.583 |
| C-C | [CH2]N + FC(F)(F)c1ccc(C2C[CH]CC2)cc1 | 3.416 |